Conformers of CS(=O)(=O)[C@@H]1CO[C@@H](C(N)=O)C1, computed (gas phase, atoms numbered as in the SMILES, hydrogens last, machine-learned potential, ±0.004 eV):

conformer	shape	energy above the lowest (eV)
1	C1-S2-C5-C6 -179°; O7-C8-C9-N10 -11°; C8-C9-N10-H20 -173°	0.000
2	C1-S2-C5-C6 60°; O7-C8-C9-N10 -14°; C8-C9-N10-H20 -3°	0.001
3	C1-S2-C5-C6 -175°; O7-C8-C9-N10 -4°; C8-C9-N10-H20 0°	0.016
4	C1-S2-C5-C6 -64°; O7-C8-C9-N10 -7°; C8-C9-N10-H20 -9°	0.047